Tautomeric equilibria (computed, gas phase, 298.15 K, ±0.03 eV)

| tautomer A | tautomer B | ΔH (A to B) (eV) | ΔG (A to B) (eV) |
| --- | --- | --- | --- |
| O=C(C(O)=C1C=CC1)C1C=CNC=C1 | O=C(C(=O)C1CCC1)c1ccncc1 | -1.519 | -1.520 |
| OC(C1=CC=C1)=C(O)C1C=CNC=C1 | O=C(C(=O)C1CCC1)c1ccncc1 | -3.376 | -3.348 |
| O=C(c1ccncc1)C(O)C1=CCC1 | O=C(C(=O)C1CCC1)c1ccncc1 | -0.500 | -0.502 |
| O=C(C1=CCC1)C(O)c1ccncc1 | O=C(C(=O)C1CCC1)c1ccncc1 | -0.414 | -0.413 |